Enthalpies of homolysis (calculated, gas phase, 298.15 K, from a machine-learned potential, ±2 kJ/mol)

Fc1ccc(Br)nc1

{"bond": "C-Br", "radicals_formed": "Fc1cc[c]nc1 + [Br]", "enthalpy_of_homolysis_kj_per_mol": 325}
{"bond": "C-H", "radicals_formed": "Fc1[c]nc(Br)cc1 + [H]", "enthalpy_of_homolysis_kj_per_mol": 458}
{"bond": "C-H", "radicals_formed": "Fc1c[c]c(Br)nc1 + [H]", "enthalpy_of_homolysis_kj_per_mol": 478}
{"bond": "C-H", "radicals_formed": "Fc1[c]cc(Br)nc1 + [H]", "enthalpy_of_homolysis_kj_per_mol": 481}
{"bond": "C-F", "radicals_formed": "[F] + Brc1cc[c]cn1", "enthalpy_of_homolysis_kj_per_mol": 525}

Fc1ccc(S)cn1

{"bond": "S-H", "radicals_formed": "Fc1ccc([S])cn1 + [H]", "enthalpy_of_homolysis_kj_per_mol": 335}
{"bond": "C-S", "radicals_formed": "Fc1cc[c]cn1 + [SH]", "enthalpy_of_homolysis_kj_per_mol": 370}
{"bond": "C-H", "radicals_formed": "Fc1ccc(S)[c]n1 + [H]", "enthalpy_of_homolysis_kj_per_mol": 455}
{"bond": "C-H", "radicals_formed": "Fc1c[c]c(S)cn1 + [H]", "enthalpy_of_homolysis_kj_per_mol": 474}
{"bond": "C-H", "radicals_formed": "Fc1[c]cc(S)cn1 + [H]", "enthalpy_of_homolysis_kj_per_mol": 481}
{"bond": "C-F", "radicals_formed": "[F] + Sc1cc[c]nc1", "enthalpy_of_homolysis_kj_per_mol": 528}

N#Cc1ccc(F)nc1

{"bond": "C-H", "radicals_formed": "N#Cc1[c]nc(F)cc1 + [H]", "enthalpy_of_homolysis_kj_per_mol": 461}
{"bond": "C-H", "radicals_formed": "N#Cc1[c]cc(F)nc1 + [H]", "enthalpy_of_homolysis_kj_per_mol": 480}
{"bond": "C-H", "radicals_formed": "N#Cc1c[c]c(F)nc1 + [H]", "enthalpy_of_homolysis_kj_per_mol": 484}
{"bond": "C-F", "radicals_formed": "N#Cc1cc[c]nc1 + [F]", "enthalpy_of_homolysis_kj_per_mol": 529}
{"bond": "C-C", "radicals_formed": "[C]#N + Fc1cc[c]cn1", "enthalpy_of_homolysis_kj_per_mol": 559}

N#Cc1ccc(N)nc1

{"bond": "N-H", "radicals_formed": "N#Cc1ccc([NH])nc1 + [H]", "enthalpy_of_homolysis_kj_per_mol": 406}
{"bond": "C-N", "radicals_formed": "N#Cc1cc[c]nc1 + [NH2]", "enthalpy_of_homolysis_kj_per_mol": 451}
{"bond": "C-H", "radicals_formed": "N#Cc1[c]nc(N)cc1 + [H]", "enthalpy_of_homolysis_kj_per_mol": 455}
{"bond": "C-H", "radicals_formed": "N#Cc1c[c]c(N)nc1 + [H]", "enthalpy_of_homolysis_kj_per_mol": 475}
{"bond": "C-H", "radicals_formed": "N#Cc1[c]cc(N)nc1 + [H]", "enthalpy_of_homolysis_kj_per_mol": 477}
{"bond": "C-C", "radicals_formed": "[C]#N + Nc1cc[c]cn1", "enthalpy_of_homolysis_kj_per_mol": 569}

N#Cc1ccc(O)nc1

{"bond": "O-H", "radicals_formed": "N#Cc1ccc([O])nc1 + [H]", "enthalpy_of_homolysis_kj_per_mol": 413}
{"bond": "C-H", "radicals_formed": "N#Cc1[c]nc(O)cc1 + [H]", "enthalpy_of_homolysis_kj_per_mol": 460}
{"bond": "C-H", "radicals_formed": "N#Cc1[c]cc(O)nc1 + [H]", "enthalpy_of_homolysis_kj_per_mol": 479}
{"bond": "C-H", "radicals_formed": "N#Cc1c[c]c(O)nc1 + [H]", "enthalpy_of_homolysis_kj_per_mol": 483}
{"bond": "C-O", "radicals_formed": "N#Cc1cc[c]nc1 + [OH]", "enthalpy_of_homolysis_kj_per_mol": 487}
{"bond": "C-C", "radicals_formed": "[C]#N + Oc1cc[c]cn1", "enthalpy_of_homolysis_kj_per_mol": 565}

N#Cc1ccc(S)cn1

{"bond": "S-H", "radicals_formed": "N#Cc1ccc([S])cn1 + [H]", "enthalpy_of_homolysis_kj_per_mol": 344}
{"bond": "C-S", "radicals_formed": "N#Cc1cc[c]cn1 + [SH]", "enthalpy_of_homolysis_kj_per_mol": 371}
{"bond": "C-H", "radicals_formed": "N#Cc1ccc(S)[c]n1 + [H]", "enthalpy_of_homolysis_kj_per_mol": 451}
{"bond": "C-H", "radicals_formed": "N#Cc1c[c]c(S)cn1 + [H]", "enthalpy_of_homolysis_kj_per_mol": 474}
{"bond": "C-H", "radicals_formed": "N#Cc1[c]cc(S)cn1 + [H]", "enthalpy_of_homolysis_kj_per_mol": 479}
{"bond": "C-C", "radicals_formed": "[C]#N + Sc1cc[c]nc1", "enthalpy_of_homolysis_kj_per_mol": 531}